**Effects of one substituent (calculated, isolated molecules, 298.15 K, ±0.5 kcal/mol)**

**Bond dissociation enthalpy**

| substituent | molecule | product | bond dissociation enthalpy (kcal/mol) |
| --- | --- | --- | --- |
| 2-thienyl | O=C(OCO)OCc1cccs1 | O=C(O[CH]c1cccs1)OCO + [H] | 88.8 |
| vinyl | C=CCOC(=O)OCO | C=C[CH]OC(=O)OCO + [H] | 83.7 |
| dimethylamino | CN(C)COC(=O)OCO | CN(C)[CH]OC(=O)OCO + [H] | 96.7 |
| H | COC(=O)OCO | [CH2]OC(=O)OCO + [H] | 100.1 |
| difluoromethyl | O=C(OCO)OCC(F)F | O=C(O[CH]C(F)F)OCO + [H] | 100.1 |

**Proton affinity**

| substituent | molecule | product | proton affinity (kcal/mol) |
| --- | --- | --- | --- |
| carbamoyl | NC(=O)c1ccc(F)nn1 | NC(=O)c1ccc(F)n[nH+]1 | 208.0 |
| amino | Nc1ccc(F)nn1 | Nc1ccc(F)n[nH+]1 | 219.8 |
| carboxy | O=C(O)c1ccc(F)nn1 | O=C(O)c1ccc(F)n[nH+]1 | 207.6 |
| trifluoromethyl | Fc1ccc(C(F)(F)F)nn1 | Fc1ccc(C(F)(F)F)[nH+]n1 | 202.0 |
| methyl | Cc1ccc(F)nn1 | Cc1ccc(F)n[nH+]1 | 217.1 |